## Proton affinities, calculated (isolated molecules, 298.15 K, machine-learned potential, ±2 kJ/mol)

### CS(=O)(=O)COCOCC(F)F

{"ion_formed": "CS(=O)(=O)COC[OH+]CC(F)F", "atom": "O", "proton_affinity_kj_per_mol": 838.9}
{"ion_formed": "CS(=O)(=[OH+])COCOCC(F)F", "atom": "O", "proton_affinity_kj_per_mol": 834.8}
{"ion_formed": "CS(=O)(=O)C[OH+]COCC(F)F", "atom": "O", "proton_affinity_kj_per_mol": 791.1}

### COCc1cncs1

{"ion_formed": "COCc1c[nH+]cs1", "atom": "N", "proton_affinity_kj_per_mol": 919.5}
{"ion_formed": "C[OH+]Cc1cncs1", "atom": "O", "proton_affinity_kj_per_mol": 800.6}

### O=C(COC(F)(F)F)OCCl

{"ion_formed": "[OH+]=C(COC(F)(F)F)OCCl", "atom": "O", "proton_affinity_kj_per_mol": 781.1}
{"ion_formed": "O=C(COC(F)(F)F)[OH+]CCl", "atom": "O", "proton_affinity_kj_per_mol": 703.7}

### O=Cc1nc([N+](=O)[O-])c[nH]1

{"ion_formed": "O=Cc1[nH]cc([N+](=O)[O-])[nH+]1", "atom": "N", "proton_affinity_kj_per_mol": 837.5}
{"ion_formed": "O=[N+]([O-])c1c[nH]c(C=[OH+])n1", "atom": "O", "proton_affinity_kj_per_mol": 777.5}

### CC(=O)Nc1cocc1N

{"ion_formed": "CC(=O)Nc1cocc1[NH3+]", "atom": "N", "proton_affinity_kj_per_mol": 935.5}
{"ion_formed": "CC(=[OH+])Nc1cocc1N", "atom": "O", "proton_affinity_kj_per_mol": 898.6}

### CC(C)CC(O)CC1CC1

{"ion_formed": "CC(C)CC([OH2+])CC1CC1", "atom": "O", "proton_affinity_kj_per_mol": 838.9}